Electron affinities of radicals (calculated, isolated molecules, 298.15 K, ±2 kJ/mol)

radical: anion; electron affinity (kJ/mol)
- CC1CC[N]CC1(C)Br: CC1CC[N-]CC1(C)Br; 108.4